# Binding of pairs of molecules (calculated, isolated molecules, best geometry found, against the relaxed molecules far apart, ±0.004 eV)

pair: interaction energy (eV); closest contact
c1cnc[nH]1 with CCl: -0.193; C···H 2.67 Å
C/C=C/SC with COC=O: -0.217; H···O 2.44 Å
CCN(C)N=O with c1ccncc1: -0.222; N···H 2.63 Å
CCC(=S)CBr with CO: -0.234; H···H 2.41 Å
CC(=O)CCF with CC=O: -0.249; H···H 2.63 Å
ON1CCCO1 with FC(F)F: -0.251; H···F 2.16 Å
C[C@@H]([SiH3])C#N with c1ccncc1: -0.254; H···N 2.56 Å
C[C@@H](O)F with CS: -0.272; H···S 2.37 Å
O=C(O)[C@@H]1CN1 with c1cc[nH]c1: -0.280; H···C 2.21 Å
F with Oc1ccccc1: -0.334; H···O 1.73 Å
[SH-] with FC(F)F: -0.641; S···H 2.38 Å
CC[S@@](C)=O with O=c1cc[nH]c(=O)[nH]1: -0.675; O···H 1.73 Å